Bond dissociation enthalpy by substituent, calculated (isolated molecules, 298.15 K, ±0.4 kcal/mol):

substituent: molecule | product | bond dissociation enthalpy (kcal/mol)
methylsulfinyl: CS(=O)CC(O)O | [CH2]S(C)=O + O[CH]O | 93.4
methylsulfonyl: CS(=O)(=O)CC(O)O | [CH2]S(C)(=O)=O + O[CH]O | 96.3
hydroxy: OCC(O)O | [CH2]O + O[CH]O | 90.5
oxiranyl: OC(O)CC1CO1 | O[CH]O + [CH2]C1CO1 | 90.7
cyclobutyl: OC(O)CC1CCC1 | O[CH]O + [CH2]C1CCC1 | 90.4
hydroxymethyl: OCCC(O)O | [CH2]CO + O[CH]O | 93.6
acetamido: CC(=O)NCC(O)O | [CH2]NC(C)=O + O[CH]O | 87.8
methoxymethyl: COCCC(O)O | [CH2]COC + O[CH]O | 94.4
4-methylphenyl: Cc1ccc(CC(O)O)cc1 | [CH2]c1ccc(C)cc1 + O[CH]O | 80.0
4-aminophenyl: Nc1ccc(CC(O)O)cc1 | [CH2]c1ccc(N)cc1 + O[CH]O | 79.5
methyl: CCC(O)O | [CH2]C + O[CH]O | 90.9
difluoromethyl: OC(O)CC(F)F | O[CH]O + [CH2]C(F)F | 93.7
aminomethyl: NCCC(O)O | [CH2]CN + O[CH]O | 95.0
4-pyridyl: OC(O)Cc1ccncc1 | O[CH]O + [CH2]c1ccncc1 | 80.7
isopropyl: CC(C)CC(O)O | [CH2]C(C)C + O[CH]O | 91.0
trifluoromethyl: OC(O)CC(F)(F)F | O[CH]O + [CH2]C(F)(F)F | 92.1
mercapto: OC(O)CS | O[CH]O + [CH2]S | 87.3
dimethylphosphino: CP(C)CC(O)O | [CH2]P(C)C + O[CH]O | 87.4
allyl: C=CCCC(O)O | [CH2]CC=C + O[CH]O | 91.9
4-(trifluoromethyl)phenyl: OC(O)Cc1ccc(C(F)(F)F)cc1 | O[CH]O + [CH2]c1ccc(C(F)(F)F)cc1 | 80.0